A distorted molecule, calculated positions (Å) and forces (eV/Å, ±0.009). Atoms in the order of the SMILES, hydrogens last

O=N[C@H](CCO)C(F)F:

Energy above the relaxed shape: 0.806 eV

atom x y z Fx Fy Fz
O1 -1.188 -2.374 -1.520 0.021 -0.063 -0.014
N2 -0.195 -2.124 -0.882 -0.188 0.089 -0.126
C3 0.033 -0.668 -0.631 0.350 0.736 0.024
C4 0.036 -0.499 0.885 -0.022 0.008 0.053
C5 0.578 0.843 1.333 0.037 0.047 -0.058
O6 1.912 0.941 0.854 -0.035 -0.047 0.042
C7 -0.939 0.220 -1.376 0.389 2.380 0.448
F8 -0.314 1.726 -1.494 -1.719 -4.180 0.300
F9 -2.112 0.329 -0.703 0.931 0.399 -0.511
H10 1.040 -0.474 -1.004 0.010 0.008 0.013
H11 0.660 -1.290 1.301 -0.007 -0.004 -0.016
H12 -0.976 -0.631 1.270 0.013 -0.002 0.003
H13 -0.036 1.655 0.942 0.009 -0.012 -0.029
H14 0.555 0.886 2.424 -0.001 -0.024 0.018
H15 2.211 1.845 0.962 -0.013 0.007 -0.027
H16 -1.160 -0.135 -2.380 0.225 0.655 -0.122